Computed conformers (gas phase, atoms numbered as in the SMILES, hydrogens last, ±0.004 eV)

**CC(=O)C[C@H]1C[C@@H]1/C=C\[Si](C)(C)C**

| conformer | shape | energy above the lowest (eV) |
| --- | --- | --- |
| 1 | C1-C2-C4-C5 163°; C2-C4-C5-C6 -157°; C6-C7-C8-C9 158°; C8-C9-Si10-C11 -75° | 0.000 |
| 2 | C1-C2-C4-C5 -172°; C2-C4-C5-C6 89°; C6-C7-C8-C9 150°; C8-C9-Si10-C11 -63° | 0.012 |
| 3 | C1-C2-C4-C5 171°; C2-C4-C5-C6 -156°; C6-C7-C8-C9 77°; C8-C9-Si10-C11 -81° | 0.116 |
| 4 | C1-C2-C4-C5 -59°; C2-C4-C5-C6 90°; C6-C7-C8-C9 -160°; C8-C9-Si10-C11 -43° | 0.123 |

**COC(=O)[C@H]1C[C@H](CO)C(=O)O1**

| conformer | shape | energy above the lowest (eV) |
| --- | --- | --- |
| 1 | C1-O2-C3-O4 1°; O2-C3-C5-C6 97°; C6-C7-C8-O9 -60°; C7-C8-O9-H22 -76° | 0.000 |
| 2 | C1-O2-C3-O4 1°; O2-C3-C5-C6 -90°; C6-C7-C8-O9 -61°; C7-C8-O9-H22 -76° | 0.021 |
| 3 | C1-O2-C3-O4 1°; O2-C3-C5-C6 -84°; C6-C7-C8-O9 64°; C7-C8-O9-H22 177° | 0.099 |

**COC(=O)[C@H]1C[C@@H](CO)C(=O)O1**

| conformer | shape | energy above the lowest (eV) |
| --- | --- | --- |
| 1 | C1-O2-C3-O4 1°; O2-C3-C5-C6 91°; C6-C7-C8-O9 -178°; C7-C8-O9-H22 -56°; hydrogen bond O9-H···O11 2.11 Å | 0.000 |
| 2 | C1-O2-C3-O4 1°; O2-C3-C5-C6 -86°; C6-C7-C8-O9 60°; C7-C8-O9-H22 76° | 0.004 |
| 3 | C1-O2-C3-O4 2°; O2-C3-C5-C6 83°; C6-C7-C8-O9 59°; C7-C8-O9-H22 75° | 0.016 |
| 4 | C1-O2-C3-O4 -1°; O2-C3-C5-C6 -154°; C6-C7-C8-O9 -179°; C7-C8-O9-H22 -56°; hydrogen bond O9-H···O11 2.12 Å | 0.022 |
| 5 | C1-O2-C3-O4 -3°; O2-C3-C5-C6 -132°; C6-C7-C8-O9 53°; C7-C8-O9-H22 173° | 0.066 |

**C[S@](=O)/C=C/[C@@H](O)CCO**

| conformer | shape | energy above the lowest (eV) |
| --- | --- | --- |
| 1 | C1-S2-C4-C5 121°; C4-C5-C6-O7 2°; C5-C6-O7-H17 84°; C5-C6-C8-C9 -56°; C6-C8-C9-O10 -60°; hydrogen bond O7-H···O10 1.95 Å | 0.000 |
| 2 | C1-S2-C4-C5 -130°; C4-C5-C6-O7 -6°; C5-C6-O7-H17 85°; C5-C6-C8-C9 -57°; C6-C8-C9-O10 -60°; hydrogen bond O7-H···O10 1.92 Å | 0.053 |
| 3 | C1-S2-C4-C5 118°; C4-C5-C6-O7 5°; C5-C6-O7-H17 65°; C5-C6-C8-C9 174°; C6-C8-C9-O10 69°; hydrogen bond O10-H···O7 2.08 Å | 0.061 |
| 4 | C1-S2-C4-C5 114°; C4-C5-C6-O7 123°; C5-C6-O7-H17 78°; C5-C6-C8-C9 -50°; C6-C8-C9-O10 -55°; hydrogen bond O7-H···O10 1.98 Å | 0.074 |
| 5 | C1-S2-C4-C5 -124°; C4-C5-C6-O7 -8°; C5-C6-O7-H17 165°; C5-C6-C8-C9 168°; C6-C8-C9-O10 60°; hydrogen bond O7-H···O10 1.94 Å | 0.077 |

**C=C[C@]1(Oc2ccc3conc3c2)C[C@H](O)SC[C@@H]1C(N)=O**

| conformer | shape | energy above the lowest (eV) |
| --- | --- | --- |
| 1 | C1-C2-C3-O4 -18°; C2-C3-O4-C5 -69°; C3-O4-C5-C6 -164°; C14-C15-O16-H33 -174°; C18-C19-C20-N21 168°; C2 on C3 axial; O4 on C3 equatorial; O16 on C15 axial; C20 on C19 equatorial | 0.000 |
| 2 | C1-C2-C3-O4 139°; C2-C3-O4-C5 -61°; C3-O4-C5-C6 -175°; C14-C15-O16-H33 -171°; C18-C19-C20-N21 168°; C2 on C3 axial; O4 on C3 equatorial; O16 on C15 axial; C20 on C19 equatorial | 0.058 |
| 3 | C1-C2-C3-O4 2°; C2-C3-O4-C5 -176°; C3-O4-C5-C6 174°; C14-C15-O16-H33 -175°; C18-C19-C20-N21 174° | 0.087 |
| 4 | C1-C2-C3-O4 -13°; C2-C3-O4-C5 -78°; C3-O4-C5-C6 -156°; C14-C15-O16-H33 -174°; C18-C19-C20-N21 121° | 0.176 |

**C=C[C@]1(Oc2ccc3conc3c2)C[C@@H](O)SC[C@H]1C(N)=O**

| conformer | shape | energy above the lowest (eV) |
| --- | --- | --- |
| 1 | C1-C2-C3-O4 124°; C2-C3-O4-C5 -48°; C3-O4-C5-C6 -92°; C14-C15-O16-H33 170°; C18-C19-C20-N21 68°; C2 on C3 equatorial; O4 on C3 axial; O16 on C15 axial; C20 on C19 equatorial | 0.000 |
| 2 | C1-C2-C3-O4 131°; C2-C3-O4-C5 -30°; C3-O4-C5-C6 101°; C14-C15-O16-H33 50°; C18-C19-C20-N21 -100°; C2 on C3 equatorial; O4 on C3 axial; O16 on C15 axial; C20 on C19 equatorial | 0.015 |
| 3 | C1-C2-C3-O4 -9°; C2-C3-O4-C5 -80°; C3-O4-C5-C6 30°; C14-C15-O16-H33 174°; C18-C19-C20-N21 66°; C2 on C3 equatorial; O4 on C3 axial; O16 on C15 axial; C20 on C19 equatorial | 0.021 |
| 4 | C1-C2-C3-O4 147°; C2-C3-O4-C5 -68°; C3-O4-C5-C6 -164°; C14-C15-O16-H33 -46°; C18-C19-C20-N21 69°; C2 on C3 equatorial; O4 on C3 axial; O16 on C15 axial; C20 on C19 equatorial | 0.036 |
| 5 | C1-C2-C3-O4 137°; C2-C3-O4-C5 -42°; C3-O4-C5-C6 -81°; C14-C15-O16-H33 168°; C18-C19-C20-N21 -144°; C2 on C3 equatorial; O4 on C3 axial; O16 on C15 axial; C20 on C19 equatorial | 0.135 |